**Isomers, computed (gas phase, 298.15 K, ±0.014 eV)**

**C11H17N**

isomer	enthalpy above the lowest of these (eV)
NC/C=C/C=C/C=C/C1CCC1	0.000
NC/C=C/C=C/C=C\C1CCC1	0.057
NC/C=C/C=C\C=C\C1CCC1	0.063
NC/C=C/C=C\C=C/C1CCC1	0.124

**C18H31N3O3**

isomer	enthalpy above the lowest of these (eV)
CC(=O)C[C@@H](C)[C@H]1[C@@H]2CCC[C@@]2(NC(C)=O)CC[C@]1(CN)C(N)=O	0.000
CC(=O)C[C@@H](C)[C@@H]1[C@H]2CCC[C@@]2(NC(C)=O)CC[C@]1(CN)C(N)=O	0.025
CC(=O)C[C@@H](C)[C@H]1[C@@H]2CCC[C@]2(NC(C)=O)CC[C@@]1(CN)C(N)=O	0.114
CC(=O)C[C@@H](C)[C@@H]1[C@@H]2CCC[C@]2(NC(C)=O)CC[C@]1(CN)C(N)=O	0.188

**C3H7FO2Si**

isomer	enthalpy above the lowest of these (eV)
CC(=O)O[SiH2]CF	0.000
O=C(O)C[SiH2]CF	0.897
O=C(O)[SiH2]CCF	1.017
O=C(O)[C@@H]([SiH3])CF	1.028
O=C(O)[C@@H](F)C[SiH3]	1.096
O=C(C[SiH3])OCF	1.264
COC(=O)[SiH2]CF	1.770